## Computed isomers (gas phase, 298.15 K, ±0.3 kcal/mol)

### C13H16ClN3O2S

isomer: relative enthalpy (kcal/mol)
C=C[C@H](Cl)[C@H]1SCC[C@H]1C(=O)Nc1cccn1/C=N\O: 7.5
C=C[C@H](Cl)[C@H]1SCC[C@H]1C(=O)Nc1cccn1/C=N/O: 2.2
C=C[C@H](Cl)[C@H]1SCC[C@@H]1C(=O)Nc1cccn1/C=N/O: 1.0
C=C[C@H](Cl)[C@@H]1SCC[C@H]1C(=O)Nc1cccn1/C=N/O: 0.0

### C11H14O

C=C/C=C/C=C\C=C/CC(C)=O: 2.5
C=C/C=C/C=C\C=C\CC(C)=O: 1.5
C=C/C=C/C=C/C=C/CC(C)=O: 0.0
C=C/C=C/C=C/C=C\CC(C)=O: 0.8